## Isomers, computed (gas phase, 298.15 K)

### C8H9NO3 (±0.2 kcal/mol)

isomer: ΔH relative to the lowest isomer listed (kcal/mol)
- C(=N\c1ccoc1)/[C@@H]1COCO1: 0.0
- C(=N/c1ccoc1)/[C@@H]1COCO1: 3.1

### C12H10N2O4 (±0.8 kcal/mol)

- COC(=O)CC(=O)O/N=C/c1ccc(C#N)cc1: 0.0
- C=C[C@@H](OC(=O)CC#N)c1ccc([N+](=O)[O-])cc1: 44.4
- C=C[C@@H](C#N)OC(=O)Cc1ccc([N+](=O)[O-])cc1: 47.5

### C12H12O (±0.2 kcal/mol)

- C=C/C=C/C(=O)Cc1ccccc1: 0.0
- C=C/C=C\C(=O)Cc1ccccc1: 1.7

### C15H23N5O3S (±0.3 kcal/mol)

- NS(=O)(=O)[C@@]1(COc2nnc3c(n2)NC3)CCC[C@@H]2CCCC[C@H]21: 0.0
- NS(=O)(=O)[C@@]1(COc2nnc3c(n2)NC3)CCC[C@@H]2CCCC[C@@H]21: 2.4
- NS(=O)(=O)[C@@]1(COc2nnc3c(n2)NC3)CCC[C@H]2CCCC[C@@H]21: 2.9
- NS(=O)(=O)[C@@]1(COc2nnc3c(n2)NC3)CCC[C@H]2CCCC[C@H]21: 3.0

### C6H7N3O2 (±0.5 kcal/mol)

- CC(=O)Nc1cc(O)ncn1: 0.0
- NCc1ncccc1[N+](=O)[O-]: 92.3
- NNc1cccc([N+](=O)[O-])c1: 105.4

### C15H13FO (±0.7 kcal/mol)

- Cc1ccc(C(=O)Cc2ccc(F)cc2)cc1: 0.0
- O=C(Cc1ccccc1)Cc1ccc(F)cc1: 2.5
- CC(=O)[C@@H](c1ccccc1)c1ccc(F)cc1: 3.6
- COc1ccc(/C=C/c2cccc(F)c2)cc1: 20.7
- COc1ccc(-c2cccc(/C=C\F)c2)cc1: 23.2

### C7H7BrClNO2S2 (±0.2 kcal/mol)

- COC(=O)[C@@H]1SS[C@](C#N)(CCl)[C@H]1Br: 0.0
- COC(=O)[C@@H]1SS[C@@](C#N)(CCl)[C@H]1Br: 1.4
- COC(=O)[C@@H]1SS[C@](C#N)(CCl)[C@@H]1Br: 3.4
- COC(=O)[C@@H]1SS[C@@](C#N)(CCl)[C@@H]1Br: 3.5

### C18H23NS2 (±0.3 kcal/mol)

- CC(C)[C@@H]1CCC[C@@H](Sc2cnc3ccccc3c2)SC1: 0.0
- CC(C)[C@@H]1CCC[C@H](Sc2cnc3ccccc3c2)SC1: 0.6